# Bonds broken and formed (calculated, isolated molecules, 298.15 K, bond dissociation enthalpies in kJ/mol, from a machine-learned potential, ±2 kJ/mol)

O=[N+]([O-])c1cnon1 + N → Nc1cnon1 + O=[NH+][O-]; broken C-N in O=[N+]([O-])c1cnon1 284.7, N-H in N 448.6; formed C-N in Nc1cnon1 468.0, N-H in O=[NH+][O-] 294.5; ΔH 733.3 - 762.5 = -29.2 kJ/mol

CC(=S)c1ccccc1 + C → CC + S=Cc1ccccc1; broken C-C in CC(=S)c1ccccc1 348.8, C-H in C 438.0; formed C-C in CC 376.5, C-H in S=Cc1ccccc1 386.0; ΔH 786.8 - 762.5 = 24.3 kJ/mol

CC(=O)ON=CC=O + BrBr → O=CBr + CC(=O)ON=CBr; broken C-C in CC(=O)ON=CC=O 370.3, Br-Br in BrBr 192.5; formed C-Br in O=CBr 283.1, C-Br in CC(=O)ON=CBr 311.2; ΔH 562.8 - 594.3 = -31.5 kJ/mol